# Electron affinities of radicals, calculated (gas phase, 298.15 K, ±2 kJ/mol)

radical: anion | electron affinity (kJ/mol)
CSC(C)CCC[NH]: CSC(C)CCC[NH-] | 96
CSC(C)C[CH]C#N: CSC(C)C[CH-]C#N | 159
CSC(C)C[CH]C(C)=O: CSC(C)C[CH-]C(C)=O | 180
CSC(C)CCC[O]: CSC(C)CCC[O-] | 200
[CH2]C(=O)CCC(C)SC: [CH2-]C(=O)CCC(C)SC | 200
CSC(C)CCC([NH])=O: CSC(C)CCC([NH-])=O | 283